Computed binding of pairs of molecules (isolated molecules, best geometry found, against the relaxed molecules far apart, ±0.004 eV)

{"pair": "C=CCCCN with toluene (Cc1ccccc1)", "energy_gained_on_contact_ev": 0.211}
{"pair": "N-methylacetamide (CNC(C)=O) with acetonitrile (CC#N)", "energy_gained_on_contact_ev": 0.305}